## Enthalpies of isomers (computed, isolated molecules, 298.15 K)

### C9H16OSi (±0.5 kcal/mol)

| isomer | relative enthalpy (kcal/mol) |
| --- | --- |
| C[Si](C)(C)[C@@H]1C=C[C@@H](O)C=C1 | 0.0 |
| CC(=O)C[C@H]1CCC=C[C@H]1[SiH3] | 17.2 |
| CC(=O)CC1=C[C@H]1[Si](C)(C)C | 38.6 |
| C[Si](C)(C)C1=C[C@H]([C@H]2CO2)C1 | 42.3 |
| C[Si](C)(C)[C@H]1[C@H]2[C@@H]1[C@@H]2[C@H]1CO1 | 60.0 |

### C22H40S (±0.3 kcal/mol)

| isomer | relative enthalpy (kcal/mol) |
| --- | --- |
| CC[C@H](C1CCCCC1)[C@H]1CCCC[C@H]1CSC1CCCCC1 | 0.0 |
| CC[C@H](C1CCCCC1)[C@@H]1CCCC[C@H]1CSC1CCCCC1 | 1.8 |
| CC[C@H](C1CCCCC1)[C@H]1CCCC[C@@H]1CSC1CCCCC1 | 7.4 |
| CC[C@H](C1CCCCC1)[C@@H]1CCCC[C@@H]1CSC1CCCCC1 | 9.7 |

### C12H20BN4O3P (±0.3 kcal/mol)

| isomer | relative enthalpy (kcal/mol) |
| --- | --- |
| CP(C)[C@H]1CC[C@H](COB(O)c2nnon2)C[C@H](C#N)C1 | 0.0 |
| CP(C)[C@H]1CC[C@@H](COB(O)c2nnon2)C[C@H](C#N)C1 | 0.4 |
| CP(C)[C@H]1CC[C@@H](COB(O)c2nnon2)C[C@@H](C#N)C1 | 0.7 |
| CP(C)[C@H]1CC[C@H](COB(O)c2nnon2)C[C@@H](C#N)C1 | 2.4 |

### C14H18O2 (±0.3 kcal/mol)

| isomer | relative enthalpy (kcal/mol) |
| --- | --- |
| C=CO[C@H](/C=C/CC)c1ccc(OC)cc1 | 0.0 |
| C=CO[C@H](/C=C\CC)c1ccc(OC)cc1 | 1.6 |

### C11H15NO (±0.2 kcal/mol)

| isomer | relative enthalpy (kcal/mol) |
| --- | --- |
| CC(C)[C@H]1N[C@@H]1Oc1ccccc1 | 0.0 |
| CC(C)[C@H]1N[C@H]1Oc1ccccc1 | 1.1 |

### C13H15FO3S (±0.8 kcal/mol)

| isomer | relative enthalpy (kcal/mol) |
| --- | --- |
| C=C[C@H](OC/C=C/c1ccc(F)cc1)S(C)(=O)=O | 0.0 |
| C=C[C@H](OC/C=C/S(C)(=O)=O)c1ccc(F)cc1 | 4.1 |

### C5H8FN (±0.17 kcal/mol)

| isomer | relative enthalpy (kcal/mol) |
| --- | --- |
| C=CC[C@H]1N[C@H]1F | 0.0 |
| C=CC[C@H]1N[C@@H]1F | 0.4 |

### C12H15NO2 (±0.2 kcal/mol)

| isomer | relative enthalpy (kcal/mol) |
| --- | --- |
| COC/C=C/C(=O)Cc1ccc(N)cc1 | 0.0 |
| COC/C=C\C(=O)Cc1ccc(N)cc1 | 0.7 |